Geometry, calculated (isolated molecules, Å, at the energy minimum)

CC(=O)[C@@H]1OC[C@]2(C=O)NCO[C@@]12C, C9H13NO4

Rotational constants (GHz): 1.275, 0.584, 0.518

27
CC(=O)[C@@H]1OC[C@]2(C=O)NCO[C@@]12C
H -1.143 2.153 1.194
O 1.734 0.953 -0.211
C 0.386 -1.544 1.785
H -2.642 0.822 -0.472
H 2.018 2.568 -1.436
H 2.219 0.976 -2.227
C -0.081 -0.236 1.161
H -1.061 -2.940 1.069
H -1.447 -2.242 2.620
H 1.689 -1.599 -0.679
O 1.552 -1.646 2.090
O -1.475 -0.309 0.782
O -0.365 3.449 -0.124
H -0.144 -3.465 2.511
C -0.461 1.118 -0.699
H 0.073 0.540 1.917
C 1.632 1.554 -1.514
C 0.583 0.138 -0.155
C -0.625 -2.627 2.017
H 0.868 -0.855 -2.067
C -0.653 2.331 0.224
H -0.050 -1.809 -0.903
C -1.707 0.269 -0.530
C 0.777 -1.110 -1.015
H -0.084 2.483 -2.126
H -1.785 -0.504 -1.294
N 0.190 1.529 -1.920

CC(=O)[C@@H]1OC[C@]2(C=O)NCO[C@]12C, C9H13NO4

Rotational constants (GHz): 1.166, 0.582, 0.568

27
CC(=O)[C@@H]1OC[C@]2(C=O)NCO[C@]12C
C -2.172 -0.986 1.265
H 3.251 1.276 -2.155
H -1.131 2.853 -0.068
H 1.586 -0.088 2.185
O 0.150 -0.919 -1.553
C 0.535 -0.336 2.046
H 1.281 -1.725 -0.020
O -2.077 -2.138 1.610
H 1.479 1.500 -2.066
N -1.917 0.902 -0.246
H -1.428 1.985 1.463
C 2.292 0.776 -2.061
O 3.180 -0.021 0.010
C -1.095 -1.318 -1.003
H -1.859 -1.235 -1.774
C -1.330 -0.372 0.170
H -1.049 -2.346 -0.636
H -2.899 -0.299 1.731
H 0.387 -1.393 2.262
C 0.143 -0.011 0.623
O 0.232 1.393 0.388
H 2.126 0.099 -2.898
H -1.776 1.006 -1.244
C -1.100 1.886 0.424
C 2.259 0.011 -0.774
C 0.992 -0.750 -0.428
H -0.059 0.249 2.749